Calculated electron affinities of radicals (isolated molecules, 298.15 K, machine-learned potential, ±2 kJ/mol):

radical: anion; electron affinity (kJ/mol)
[C]#CCCC(CN)C(C)C: [C-]#CCCC(CN)C(C)C; 296
C#CCCC(C[NH])C(C)C: C#CCCC(C[NH-])C(C)C; 94
[C]#CCCC(O)C(O)OC(C)=O: [C-]#CCCC(O)C(O)OC(C)=O; 335
C#CCCC(O)C(O)OC([CH2])=O: C#CCCC(O)C(O)OC([CH2-])=O; 237
[O]CCc1ccco1: [O-]CCc1ccco1; 200